**Conformers of O/N=C\c1csnn1, calculated (gas phase, atoms numbered as in the SMILES, hydrogens last, ±0.4 kJ/mol)**

conformer,shape,relative energy (kJ/mol)
1,H9-O1-N2-C3 -180°; N2-C3-C4-C5 -1°,0.00
2,H9-O1-N2-C3 0°; N2-C3-C4-C5 -180°; hydrogen bond O1-H···N8 1.83 Å,14.51
3,H9-O1-N2-C3 180°; N2-C3-C4-C5 -180°,24.03